## Conformers, calculated (gas phase, atoms numbered as in the SMILES, hydrogens last, from a machine-learned potential, ±0.4 kJ/mol)

### NC/C=C\CCO

| conformer | shape | energy above the lowest (kJ/mol) |
| --- | --- | --- |
| 1 | H8-N1-C2-C3 -60°; N1-C2-C3-C4 -72°; C3-C4-C5-C6 106°; C4-C5-C6-O7 -60°; C5-C6-O7-H18 -18°; hydrogen bond O7-H···N1 1.96 Å | 0.0 |
| 2 | H8-N1-C2-C3 76°; N1-C2-C3-C4 -95°; C3-C4-C5-C6 101°; C4-C5-C6-O7 -60°; C5-C6-O7-H18 60° | 5.3 |
| 3 | H8-N1-C2-C3 55°; N1-C2-C3-C4 98°; C3-C4-C5-C6 -104°; C4-C5-C6-O7 59°; C5-C6-O7-H18 -58° | 7.6 |
| 4 | H8-N1-C2-C3 -63°; N1-C2-C3-C4 -4°; C3-C4-C5-C6 96°; C4-C5-C6-O7 -59°; C5-C6-O7-H18 62°; hydrogen bond N1-H···O7 2.28 Å | 12.2 |
| 5 | H8-N1-C2-C3 -55°; N1-C2-C3-C4 -115°; C3-C4-C5-C6 -99°; C4-C5-C6-O7 63°; C5-C6-O7-H18 -55° | 13.1 |

### NC/C=C\CN

| conformer | shape | energy above the lowest (kJ/mol) |
| --- | --- | --- |
| 1 | H7-N1-C2-C3 63°; N1-C2-C3-C4 124°; C3-C4-C5-N6 -128°; C4-C5-N6-H15 -176° | 0.0 |
| 2 | H7-N1-C2-C3 -66°; N1-C2-C3-C4 131°; C3-C4-C5-N6 -131°; C4-C5-N6-H15 -177° | 0.1 |
| 3 | H7-N1-C2-C3 62°; N1-C2-C3-C4 110°; C3-C4-C5-N6 121°; C4-C5-N6-H15 -66° | 0.5 |
| 4 | H7-N1-C2-C3 175°; N1-C2-C3-C4 68°; C3-C4-C5-N6 -97°; C4-C5-N6-H15 -174° | 1.2 |
| 5 | H7-N1-C2-C3 177°; N1-C2-C3-C4 123°; C3-C4-C5-N6 -112°; C4-C5-N6-H15 -170° | 4.4 |

### NC/C=C\CO

| conformer | shape | energy above the lowest (kJ/mol) |
| --- | --- | --- |
| 1 | H7-N1-C2-C3 -61°; N1-C2-C3-C4 -69°; C3-C4-C5-O6 76°; C4-C5-O6-H15 -58°; hydrogen bond O6-H···N1 1.98 Å | 0.0 |
| 2 | H7-N1-C2-C3 -67°; N1-C2-C3-C4 132°; C3-C4-C5-O6 -127°; C4-C5-O6-H15 52° | 9.6 |
| 3 | H7-N1-C2-C3 -56°; N1-C2-C3-C4 92°; C3-C4-C5-O6 -67°; C4-C5-O6-H15 -178° | 13.1 |
| 4 | H7-N1-C2-C3 64°; N1-C2-C3-C4 -127°; C3-C4-C5-O6 131°; C4-C5-O6-H15 172° | 13.1 |

### NC/C=C/COC(F)(F)F

| conformer | shape | energy above the lowest (kJ/mol) |
| --- | --- | --- |
| 1 | H11-N1-C2-C3 174°; N1-C2-C3-C4 127°; C3-C4-C5-O6 123°; C4-C5-O6-C7 178°; C5-O6-C7-F8 60° | 0.0 |
| 2 | H11-N1-C2-C3 69°; N1-C2-C3-C4 5°; C3-C4-C5-O6 120°; C4-C5-O6-C7 179°; C5-O6-C7-F8 60° | 0.1 |
| 3 | H11-N1-C2-C3 -60°; N1-C2-C3-C4 2°; C3-C4-C5-O6 122°; C4-C5-O6-C7 179°; C5-O6-C7-F8 61° | 0.2 |
| 4 | H11-N1-C2-C3 69°; N1-C2-C3-C4 -124°; C3-C4-C5-O6 121°; C4-C5-O6-C7 173°; C5-O6-C7-F8 178° | 0.5 |
| 5 | H11-N1-C2-C3 -53°; N1-C2-C3-C4 117°; C3-C4-C5-O6 120°; C4-C5-O6-C7 177°; C5-O6-C7-F8 -61° | 0.8 |

### NC/C=C\COC(F)(F)F

| conformer | shape | energy above the lowest (kJ/mol) |
| --- | --- | --- |
| 1 | H11-N1-C2-C3 -68°; N1-C2-C3-C4 130°; C3-C4-C5-O6 -128°; C4-C5-O6-C7 -174°; C5-O6-C7-F8 -60° | 0.0 |
| 2 | H11-N1-C2-C3 175°; N1-C2-C3-C4 124°; C3-C4-C5-O6 -119°; C4-C5-O6-C7 97°; C5-O6-C7-F8 -55° | 0.5 |
| 3 | H11-N1-C2-C3 54°; N1-C2-C3-C4 -123°; C3-C4-C5-O6 128°; C4-C5-O6-C7 172°; C5-O6-C7-F8 178° | 0.9 |
| 4 | H11-N1-C2-C3 59°; N1-C2-C3-C4 56°; C3-C4-C5-O6 144°; C4-C5-O6-C7 177°; C5-O6-C7-F8 -60° | 1.4 |
| 5 | H11-N1-C2-C3 -66°; N1-C2-C3-C4 119°; C3-C4-C5-O6 119°; C4-C5-O6-C7 180°; C5-O6-C7-F8 -59° | 1.8 |

### NC/C=C\CS

| conformer | shape | energy above the lowest (kJ/mol) |
| --- | --- | --- |
| 1 | H7-N1-C2-C3 59°; N1-C2-C3-C4 71°; C3-C4-C5-S6 -101°; C4-C5-S6-H15 67° | 0.0 |
| 2 | H7-N1-C2-C3 176°; N1-C2-C3-C4 121°; C3-C4-C5-S6 110°; C4-C5-S6-H15 -56° | 0.6 |
| 3 | H7-N1-C2-C3 66°; N1-C2-C3-C4 -129°; C3-C4-C5-S6 119°; C4-C5-S6-H15 -56° | 0.7 |
| 4 | H7-N1-C2-C3 175°; N1-C2-C3-C4 126°; C3-C4-C5-S6 -103°; C4-C5-S6-H15 -168° | 3.5 |
| 5 | H7-N1-C2-C3 65°; N1-C2-C3-C4 -119°; C3-C4-C5-S6 98°; C4-C5-S6-H15 54° | 3.6 |